Computed conformers of CC(C)c1ccon1 (gas phase, atoms numbered as in the SMILES, hydrogens last, from a machine-learned potential, ±0.4 kJ/mol)

conformer: shape | relative energy (kJ/mol)
1: C1-C2-C4-C5 61° | 0.00
2: C1-C2-C4-C5 -119° | 4.18